## Conformers (calculated, gas phase, atoms numbered as in the SMILES, hydrogens last, machine-learned potential, ±0.4 kJ/mol)

### Nc1c(C(F)F)ncc2[nH]ncc12

| conformer | shape | relative energy (kJ/mol) |
| --- | --- | --- |
| 1 | H14-N1-C2-C3 -159°; C2-C3-C4-F5 -64° | 0.0 |
| 2 | H14-N1-C2-C3 -34°; C2-C3-C4-F5 175° | 13.5 |
| 3 | H14-N1-C2-C3 58°; C2-C3-C4-F5 59° | 24.8 |

### CC(=O)[C@@H](C)CC(F)(F)F

| conformer | shape | relative energy (kJ/mol) |
| --- | --- | --- |
| 1 | C1-C2-C4-C5 102°; C2-C4-C6-C7 79°; C4-C6-C7-F8 -175° | 0.0 |
| 2 | C1-C2-C4-C5 77°; C2-C4-C6-C7 167°; C4-C6-C7-F8 69° | 3.7 |
| 3 | C1-C2-C4-C5 -80°; C2-C4-C6-C7 71°; C4-C6-C7-F8 -178° | 8.2 |
| 4 | C1-C2-C4-C5 34°; C2-C4-C6-C7 -81°; C4-C6-C7-F8 -76° | 9.9 |

### CN(C)[C@@H]1C=CCC[C@@H]1[S@](C)=O

| conformer | shape | relative energy (kJ/mol) |
| --- | --- | --- |
| 1 | C1-N2-C4-C5 -69°; C8-C9-S10-C11 172° | 0.0 |
| 2 | C1-N2-C4-C5 -30°; C8-C9-S10-C11 142° | 8.3 |
| 3 | C1-N2-C4-C5 17°; C8-C9-S10-C11 -50° | 11.9 |
| 4 | C1-N2-C4-C5 68°; C8-C9-S10-C11 73° | 13.0 |

### CN(C)[C@@H]1C=CCC[C@H]1[S@@](C)=O

| conformer | shape | relative energy (kJ/mol) |
| --- | --- | --- |
| 1 | C1-N2-C4-C5 50°; C8-C9-S10-C11 -149° | 0.0 |
| 2 | C1-N2-C4-C5 -162°; C8-C9-S10-C11 -156° | 3.6 |
| 3 | C1-N2-C4-C5 46°; C8-C9-S10-C11 -75° | 5.0 |
| 4 | C1-N2-C4-C5 62°; C8-C9-S10-C11 -154° | 5.9 |
| 5 | C1-N2-C4-C5 71°; C8-C9-S10-C11 76° | 8.6 |

### CN(C)[C@@H]1C=CCC[C@H]1[S@](C)=O

| conformer | shape | relative energy (kJ/mol) |
| --- | --- | --- |
| 1 | C1-N2-C4-C5 -80°; C8-C9-S10-C11 -157° | 0.0 |
| 2 | C1-N2-C4-C5 -70°; C8-C9-S10-C11 74° | 2.4 |
| 3 | C1-N2-C4-C5 -162°; C8-C9-S10-C11 -70° | 4.3 |
| 4 | C1-N2-C4-C5 70°; C8-C9-S10-C11 -159° | 7.5 |

### C=CCC[C@@H](Cl)[S@](C)=O

| conformer | shape | relative energy (kJ/mol) |
| --- | --- | --- |
| 1 | C1-C2-C3-C4 -117°; C2-C3-C4-C5 62°; C3-C4-C5-Cl6 67°; C4-C5-S7-C8 170° | 0.0 |
| 2 | C1-C2-C3-C4 118°; C2-C3-C4-C5 176°; C3-C4-C5-Cl6 67°; C4-C5-S7-C8 169° | 3.6 |
| 3 | C1-C2-C3-C4 -118°; C2-C3-C4-C5 -179°; C3-C4-C5-Cl6 67°; C4-C5-S7-C8 169° | 4.1 |
| 4 | C1-C2-C3-C4 108°; C2-C3-C4-C5 56°; C3-C4-C5-Cl6 61°; C4-C5-S7-C8 168° | 5.3 |
| 5 | C1-C2-C3-C4 113°; C2-C3-C4-C5 -62°; C3-C4-C5-Cl6 165°; C4-C5-S7-C8 170° | 5.4 |